A distorted molecule: calculated positions (Å) and forces (meV/Å, ±9); atoms in the order of the SMILES, hydrogens last

## C=CC(C=C)C[C@@H](C=C)C(N)=O

Energy above the relaxed shape: 6001 meV

{"atoms": ["C", "C", "C", "C", "C", "C", "C", "C", "C", "C", "N", "O", "H", "H", "H", "H", "H", "H", "H", "H", "H", "H", "H", "H", "H", "H", "H"],
 "positions": [[-1.54, 0.987, 2.004], [-1.264, -0.15, 1.286], [0.063, -0.864, 0.889], [0.071, -2.241, 1.619], [-0.704, -2.568, 2.447], [0.152, -1.008, -0.364], [0.162, 0.369, -1.181], [1.351, 1.18, -0.792], [1.318, 2.53, -0.298], [0.104, 0.105, -2.624], [0.646, 1.281, -3.455], [-0.345, -0.79, -3.27], [-2.542, 1.435, 2.112], [-0.67, 1.549, 2.394], [-2.313, -0.659, 0.923], [0.632, -0.228, 1.454], [1.071, -2.718, 1.354], [-0.676, -3.717, 2.945], [-1.572, -2.131, 2.991], [-0.698, -1.623, -0.955], [1.213, -1.493, -0.684], [-0.663, 0.953, -0.928], [2.328, 0.69, -0.682], [2.006, 3.124, 0.094], [0.312, 3.027, -0.222], [0.497, 1.13, -4.47], [0.992, 2.0, -3.056]],
 "forces": [[1852.0, -775.0, -888.0], [-4450.0, -174.0, -290.0], [-5573.0, -6.0, 13286.0], [9999.0, 4960.0, -9081.0], [-9140.0, -8085.0, 11473.0], [2340.0, -1449.0, -15812.0], [1778.0, -1586.0, 1166.0], [1439.0, 4091.0, 2368.0], [-5368.0, -5378.0, -2707.0], [1669.0, 4245.0, -4137.0], [-4445.0, -9384.0, -2181.0], [-502.0, -1308.0, 599.0], [661.0, -630.0, -15.0], [-712.0, -123.0, -68.0], [2764.0, 841.0, 494.0], [2958.0, 1435.0, 618.0], [-1748.0, -215.0, 276.0], [498.0, 2933.0, -1313.0], [772.0, 455.0, -1365.0], [1864.0, 967.0, 1753.0], [-2335.0, 630.0, 540.0], [-1786.0, 771.0, 371.0], [-400.0, -21.0, -469.0], [3700.0, 1744.0, 1334.0], [845.0, -676.0, -378.0], [373.0, 579.0, 1490.0], [2945.0, 6158.0, 2938.0]]}